Bonds broken and formed (computed, isolated molecules, 298.15 K, bond dissociation enthalpies in kJ/mol, ±3 kJ/mol):

c1ccc(CC2NC2Oc2ccccc2)cc1 + Cl → ClC1NC1Oc1ccccc1 + Cc1ccccc1
Broken: C-C in c1ccc(CC2NC2Oc2ccccc2)cc1 355, Cl-H in Cl 431
Formed: C-Cl in ClC1NC1Oc1ccccc1 369, C-H in Cc1ccccc1 375
ΔH = 786 - 744 = 42 kJ/mol